## Conformers (computed, gas phase, atoms numbered as in the SMILES, hydrogens last, ±0.1 kcal/mol)

### COc1cnc2c(c1)NCC[C@@H]2[N+](=O)[O-]

{"conformer": "1", "shape": "C1-O2-C3-C4 -1°; C11-C12-N13-O14 85°", "delta_e_kcal_per_mol": 0.00}
{"conformer": "2", "shape": "C1-O2-C3-C4 -180°; C11-C12-N13-O14 -92°", "delta_e_kcal_per_mol": 0.01}
{"conformer": "3", "shape": "C1-O2-C3-C4 -1°; C11-C12-N13-O14 113°", "delta_e_kcal_per_mol": 1.92}

### COc1cnc2c(n1)C[C@@H]2OC

{"conformer": "1", "shape": "C1-O2-C3-C4 179°; C9-C10-O11-C12 -171°", "delta_e_kcal_per_mol": 0.00}
{"conformer": "2", "shape": "C1-O2-C3-C4 180°; C9-C10-O11-C12 79°", "delta_e_kcal_per_mol": 1.00}
{"conformer": "3", "shape": "C1-O2-C3-C4 179°; C9-C10-O11-C12 -65°", "delta_e_kcal_per_mol": 1.21}
{"conformer": "4", "shape": "C1-O2-C3-C4 0°; C9-C10-O11-C12 -172°", "delta_e_kcal_per_mol": 4.07}
{"conformer": "5", "shape": "C1-O2-C3-C4 -1°; C9-C10-O11-C12 78°", "delta_e_kcal_per_mol": 5.07}

### COc1cnc2c(n1)CCCC[C@@H]2O

{"conformer": "1", "shape": "C1-O2-C3-C4 -180°; C12-C13-O14-H28 -122°; hydrogen bond O14-H···N5 1.94 Å", "delta_e_kcal_per_mol": 0.00}
{"conformer": "2", "shape": "C1-O2-C3-C4 179°; C12-C13-O14-H28 171°", "delta_e_kcal_per_mol": 2.45}
{"conformer": "3", "shape": "C1-O2-C3-C4 -180°; C12-C13-O14-H28 -152°; hydrogen bond O14-H···N5 2.00 Å", "delta_e_kcal_per_mol": 2.71}
{"conformer": "4", "shape": "C1-O2-C3-C4 0°; C12-C13-O14-H28 -123°; hydrogen bond O14-H···N5 1.94 Å", "delta_e_kcal_per_mol": 3.43}
{"conformer": "5", "shape": "C1-O2-C3-C4 180°; C12-C13-O14-H28 61°", "delta_e_kcal_per_mol": 3.98}